## Enthalpies of homolysis, calculated (gas phase, 298.15 K, ±1.9 kJ/mol)

### N#CCCCN=[N+]=[N-]

| bond | radicals formed | enthalpy of homolysis (kJ/mol) |
| --- | --- | --- |
| C-N | [CH2]CCC#N + [N]=[N+]=[N-] | 304.5 |
| C-C | [CH2]CC#N + [CH2]N=[N+]=[N-] | 347.3 |
| C-C | [CH2]C#N + [CH2]CN=[N+]=[N-] | 353.7 |
| C-H | N#CCC[CH]N=[N+]=[N-] + hydrogen atom ([H]) | 382.9 |
| C-H | N#C[CH]CCN=[N+]=[N-] + hydrogen atom ([H]) | 393.3 |
| C-H | N#CC[CH]CN=[N+]=[N-] + hydrogen atom ([H]) | 426.7 |
| C-C | [C]#N + [CH2]CCN=[N+]=[N-] | 509.0 |

### [N-]=[N+]=NCCB(O)O

| bond | radicals formed | enthalpy of homolysis (kJ/mol) |
| --- | --- | --- |
| C-N | [N]=[N+]=[N-] + [CH2]CB(O)O | 295.9 |
| C-C | [CH2]N=[N+]=[N-] + [CH2]B(O)O | 320.5 |
| C-H | [N-]=[N+]=N[CH]CB(O)O + hydrogen atom ([H]) | 374.8 |
| C-H | [N-]=[N+]=NC[CH]B(O)O + hydrogen atom ([H]) | 399.8 |
| C-B | [CH2]CN=[N+]=[N-] + O[B]O | 434.6 |
| O-H | [N-]=[N+]=NCCB([O])O + hydrogen atom ([H]) | 478.5 |
| B-O | [N-]=[N+]=NCC[B]O + hydroxyl radical ([OH]) | 621.4 |

### [N-]=[N+]=NCCC(F)F

| bond | radicals formed | enthalpy of homolysis (kJ/mol) |
| --- | --- | --- |
| C-N | [N]=[N+]=[N-] + [CH2]CC(F)F | 301.3 |
| C-C | [CH2]N=[N+]=[N-] + [CH2]C(F)F | 349.8 |
| C-H | [N-]=[N+]=N[CH]CC(F)F + hydrogen atom ([H]) | 381.3 |
| C-C | [CH2]CN=[N+]=[N-] + F[CH]F | 403.7 |
| C-H | [N-]=[N+]=NCC[C](F)F + hydrogen atom ([H]) | 427.8 |
| C-H | [N-]=[N+]=NC[CH]C(F)F + hydrogen atom ([H]) | 431.3 |
| C-F | [N-]=[N+]=NCC[CH]F + fluorine atom ([F]) | 508.4 |